Distorted molecules: computed positions (Å) and forces (eV/Å, ±0.009); atoms in the order of the SMILES, hydrogens last

## COCC[C@H](O)[C@@H](O)c1ccc(N)cc1

Energy above the relaxed shape: 10.07 eV

{"atoms": ["C", "O", "C", "C", "C", "O", "C", "O", "C", "C", "C", "C", "N", "C", "C", "H", "H", "H", "H", "H", "H", "H", "H", "H", "H", "H", "H", "H", "H", "H", "H", "H"],
 "positions": [[-0.35, 1.45, 4.57], [0.17, 1.27, 3.42], [-0.51, 1.53, 2.31], [0.31, 1.16, 1.1], [0.98, -0.2, 1.03], [2.22, -0.3, 2.15], [1.56, -0.53, -0.21], [2.31, -1.64, -0.4], [0.48, -0.64, -1.42], [-0.19, -1.69, -1.37], [-1.14, -1.8, -2.45], [-1.33, -0.89, -3.55], [-2.61, -0.69, -4.51], [-0.47, 0.28, -3.32], [0.49, 0.13, -2.28], [0.22, 1.19, 5.3], [-0.86, 2.42, 4.63], [-1.13, 0.64, 4.72], [-1.32, 0.74, 2.42], [-0.84, 2.4, 2.4], [-0.26, 1.31, 0.26], [1.27, 2.04, 0.98], [0.36, -1.07, 1.2], [1.69, 0.04, 2.92], [2.39, 0.35, -0.76], [2.88, -1.74, 0.49], [-0.09, -2.67, -0.81], [-1.78, -2.6, -2.6], [-2.37, -0.2, -5.31], [-2.8, -1.78, -4.47], [-0.76, 1.23, -3.86], [1.07, 1.03, -2.41]],
 "forces": [[-7.63, 0.37, 0.55], [7.17, -1.23, -2.59], [0.44, -9.54, -1.3], [4.05, 2.85, 1.17], [1.81, 0.32, 3.86], [-3.56, 0.55, -1.47], [2.77, 4.28, -7.59], [2.77, -2.98, 4.56], [7.41, -5.84, 16.53], [-7.64, -9.11, -2.67], [-0.19, 0.51, -1.68], [0.16, 4.66, 1.43], [2.16, -5.3, 6.2], [-2.26, -2.59, -1.19], [-1.56, 15.96, -16.1], [4.15, -0.45, 4.32], [0.14, 0.13, 0.68], [-0.49, 0.75, -0.03], [-0.31, 1.1, -1.03], [-3.14, 7.72, -0.38], [-1.3, 0.21, -2.01], [-2.63, -2.65, 0.37], [-0.77, -0.18, 1.04], [0.88, -0.35, -0.73], [-2.53, -1.26, 2.24], [-1.76, 0.2, -2.89], [0.1, 1.69, 0.09], [-0.97, -2.14, 0.65], [0.78, -0.02, -2.04], [-0.3, 3.09, -1.76], [1.2, -1.01, 0.56], [1.05, 0.22, 1.21]]}

## N#CCC(=O)OP(=O)(O)O

Energy above the relaxed shape: 4.00 eV

{"atoms": ["N", "C", "C", "C", "O", "O", "P", "O", "O", "O", "H", "H", "H", "H"],
 "positions": [[2.63, -3.23, -0.99], [1.76, -2.23, -1.23], [0.91, -1.27, -1.23], [0.51, -0.6, -0.07], [0.82, -0.74, 1.12], [-0.44, 0.5, -0.32], [-1.0, 1.59, 0.78], [0.06, 2.56, 1.06], [-2.35, 2.06, 0.31], [-1.26, 0.56, 1.92], [1.4, -0.44, -2.06], [0.08, -1.57, -1.91], [-2.27, 2.92, 0.11], [-0.56, -0.02, 2.32]],
 "forces": [[-7.45, 8.64, -2.27], [13.19, -15.16, 3.34], [-3.4, 6.19, -6.66], [-2.68, 4.9, 7.24], [0.18, -0.97, -3.73], [0.91, -1.7, -2.01], [6.24, -3.11, 2.34], [-1.26, 0.25, -0.52], [-2.23, -4.15, 0.23], [-1.23, -0.18, 1.41], [-1.29, -1.39, 2.33], [-0.25, 0.37, 0.76], [-0.07, 5.01, -1.22], [-0.66, 1.31, -1.23]]}

## CC(=O)O/C=C\CCCl

Energy above the relaxed shape: 0.40 eV

{"atoms": ["C", "C", "O", "O", "C", "C", "C", "C", "Cl", "H", "H", "H", "H", "H", "H", "H", "H", "H"],
 "positions": [[2.21, 1.57, -1.75], [1.89, 0.14, -1.44], [2.56, -0.81, -1.74], [0.71, 0.06, -0.77], [0.21, -1.12, -0.38], [-0.87, -1.35, 0.25], [-1.76, -0.23, 0.69], [-1.74, -0.12, 2.21], [-2.85, 1.16, 2.77], [3.15, 1.62, -2.3], [2.28, 2.14, -0.83], [1.41, 2.0, -2.34], [0.92, -2.01, -0.72], [-1.15, -2.36, 0.5], [-1.44, 0.71, 0.26], [-2.78, -0.42, 0.37], [-0.75, 0.14, 2.57], [-2.06, -1.04, 2.68]],
 "forces": [[-0.03, -0.02, 0.02], [0.18, -0.34, -0.08], [-0.07, 0.07, 0.04], [-0.44, 1.84, 0.12], [5.59, -3.9, -2.92], [-3.36, 0.41, 1.9], [-0.36, -0.06, 0.22], [-0.01, 0.03, -0.03], [0.0, 0.01, 0.02], [-0.01, -0.02, 0.01], [0.0, 0.0, 0.01], [0.0, 0.0, 0.0], [-1.6, 1.89, 0.78], [0.17, 0.04, -0.1], [0.0, 0.01, 0.0], [-0.03, 0.04, 0.01], [0.0, 0.0, 0.0], [-0.01, -0.01, 0.0]]}